Enthalpies of isomers of C10H9N5OS (calculated, gas phase, 298.15 K, ±1.1 kJ/mol)

isomer	enthalpy above the lowest of these (kJ/mol)
Oc1cccnc1/C=N/[C@@H]1Cc2nn[nH]c2S1	0
Oc1cccnc1/C=N\[C@@H]1Cc2nn[nH]c2S1	51